## Bonds broken and formed (calculated, isolated molecules, 298.15 K, bond dissociation enthalpies in kJ/mol, ±2 kJ/mol)

SC1COC(Br)C1 + C -> CC1CC(S)CO1 + Br
Broken: C-Br in SC1COC(Br)C1 287, C-H in C 438
Formed: C-C in CC1CC(S)CO1 360, Br-H in Br 365
ΔH = 725 - 725 = 0 kJ/mol

CC(=S)OCC(F)(F)F + Br -> CC(=S)OCBr + FC(F)F
Broken: C-C in CC(=S)OCC(F)(F)F 402, Br-H in Br 365
Formed: C-Br in CC(=S)OCBr 282, C-H in FC(F)F 446
ΔH = 767 - 728 = 39 kJ/mol

C=CC1CCC1C1CC1 + N -> C=CN + C1CC(C2CC2)C1
Broken: C-C in C=CC1CCC1C1CC1 429, N-H in N 449
Formed: C-N in C=CN 427, C-H in C1CC(C2CC2)C1 420
ΔH = 878 - 847 = 31 kJ/mol